**Reaction enthalpies from bond strengths (calculated, gas phase, 298.15 K, bond dissociation enthalpies in kcal/mol, ±0.5 kcal/mol)**

N#CC1CCN(N)CC1 + methane (C) -> CC1CCN(N)CC1 + hydrogen cyanide (C#N): ΔH 9.0 kcal/mol
  broken: C-C in N#CC1CCN(N)CC1 120.2, C-H in methane (C) 104.7
  formed: C-C in CC1CCN(N)CC1 89.6, C-H in hydrogen cyanide (C#N) 126.3

C=Cc1coc(C(F)(F)F)n1 + hydrogen ([H][H]) -> ethylene (C=C) + FC(F)(F)c1ncco1: ΔH -1.1 kcal/mol
  broken: C-C in C=Cc1coc(C(F)(F)F)n1 125.2, H-H in hydrogen ([H][H]) 104.1
  formed: C-H in ethylene (C=C) 110.5, C-H in FC(F)(F)c1ncco1 119.9

CCCC=CS + hydrogen bromide (Br) -> bromomethane (CBr) + CCC=CS: ΔH 5.3 kcal/mol
  broken: C-C in CCCC=CS 90.0, Br-H in hydrogen bromide (Br) 87.2
  formed: C-Br in bromomethane (CBr) 70.2, C-H in CCC=CS 101.7

CP(C)C=CC#N + chlorine (ClCl) -> CP(C=CC#N)CCl + hydrogen chloride (Cl): ΔH -26.2 kcal/mol
  broken: C-H in CP(C)C=CC#N 98.3, Cl-Cl in chlorine (ClCl) 57.8
  formed: C-Cl in CP(C=CC#N)CCl 79.3, H-Cl in hydrogen chloride (Cl) 103.0